Deprotonation enthalpies, computed (isolated molecules, 298.15 K, machine-learned potential, ±2 kJ/mol):

**FC(F)(F)CNc1ncc[nH]1**

ion formed: atom; deprotonation enthalpy (kJ/mol)
- FC(F)(F)CNc1ncc[n-]1: N; 1430
- FC(F)(F)C[N-]c1ncc[nH]1: N; 1463

**FC(F)(F)Cc1cncnc1S**

- FC(F)(F)Cc1cncnc1[S-]: S; 1356